Conformers of CC(=O)O/N=C(\C)c1nnn[nH]1, computed (gas phase, atoms numbered as in the SMILES, hydrogens last, ±0.1 kcal/mol):

conformer: shape | ΔE (kcal/mol)
1: C1-C2-O4-N5 180°; C2-O4-N5-C6 -180°; N5-C6-C8-N9 180° | 0.00
2: C1-C2-O4-N5 0°; C2-O4-N5-C6 180°; N5-C6-C8-N9 180° | 1.44
3: C1-C2-O4-N5 2°; C2-O4-N5-C6 -177°; N5-C6-C8-N9 -17° | 7.27